A relaxed molecule: calculated positions (Å); atoms in no particular order

| atom | x (Å) | y (Å) | z (Å) |
| --- | --- | --- | --- |
| C1 | -1.731 | -1.872 | 0.507 |
| N2 | 2.582 | 2.601 | -1.303 |
| F3 | 0.647 | 2.502 | 0.749 |
| H4 | -2.382 | -3.718 | 1.049 |
| O5 | 3.568 | 2.476 | -0.594 |
| C6 | -1.207 | 0.463 | 0.160 |
| N7 | -2.653 | -2.913 | 0.510 |
| C8 | 0.146 | 0.212 | 0.378 |
| H9 | -1.538 | 1.473 | -0.041 |
| H10 | -0.046 | -3.130 | 0.946 |
| C11 | -2.136 | -0.564 | 0.229 |
| C12 | -0.374 | -2.124 | 0.723 |
| H13 | 1.950 | 0.646 | -1.626 |
| H14 | -3.602 | -2.638 | 0.700 |
| C15 | 1.527 | 1.548 | -1.189 |
| O16 | 2.396 | 3.498 | -2.109 |
| H17 | 1.594 | -1.300 | 0.853 |
| C18 | 1.161 | 1.307 | 0.258 |
| H19 | 0.675 | 1.891 | -1.765 |
| H20 | 2.058 | 1.080 | 0.833 |
| C21 | 0.549 | -1.089 | 0.666 |
| H22 | -3.185 | -0.354 | 0.068 |

SMILES: Nc1ccc([C@H](F)C[N+](=O)[O-])cc1